Electron affinities of radicals (computed, gas phase, 298.15 K, machine-learned potential, ±1.9 kJ/mol)

| radical | anion | electron affinity (kJ/mol) |
| --- | --- | --- |
| CN([CH]C=O)[N+](=O)[O-] | CN([CH-]C=O)[N+](=O)[O-] | 230 |